# Calculated conformers of CC(=O)O[C@H](O)CC(F)F (gas phase, atoms numbered as in the SMILES, hydrogens last, ±0.4 kJ/mol)

conformer: shape | ΔE (kJ/mol)
- 1: C1-C2-O4-C5 -179°; C2-O4-C5-O6 -66°; O4-C5-O6-H15 72°; O4-C5-C7-C8 -178°; C5-C7-C8-F9 179°; hydrogen bond O6-H···O3 2.15 Å | 0.00
- 2: C1-C2-O4-C5 -179°; C2-O4-C5-O6 -66°; O4-C5-O6-H15 72°; O4-C5-C7-C8 -59°; C5-C7-C8-F9 -60°; hydrogen bond O6-H···O3 2.15 Å | 1.62
- 3: C1-C2-O4-C5 -179°; C2-O4-C5-O6 -65°; O4-C5-O6-H15 70°; O4-C5-C7-C8 68°; C5-C7-C8-F9 -76°; hydrogen bond O6-H···O3 2.11 Å | 6.49
- 4: C1-C2-O4-C5 -177°; C2-O4-C5-O6 -68°; O4-C5-O6-H15 70°; O4-C5-C7-C8 -73°; C5-C7-C8-F9 64°; hydrogen bond O6-H···O3 2.15 Å | 9.09
- 5: C1-C2-O4-C5 -180°; C2-O4-C5-O6 -65°; O4-C5-O6-H15 71°; O4-C5-C7-C8 -171°; C5-C7-C8-F9 -77°; hydrogen bond O6-H···O3 2.15 Å | 12.11